## Conformers (calculated, isolated molecules, atoms numbered as in the SMILES, hydrogens last, ±0.1 kcal/mol)

### OCC[C@@H]1C[C@@H]2CCN[C@H]2[C@@H](O)S1

conformer  shape                                                                                                                                                                                          relative energy (kcal/mol)
1          H14-O1-C2-C3 -77°; O1-C2-C3-C4 51°; C2-C3-C4-C5 176°; C10-C11-O12-H30 -36°; C3 on C4 equatorial; C7 on C6 equatorial; N9 on C10 equatorial; O12 on C11 axial; hydrogen bond O12-H···N9 2.21 Å  0.00
2          H14-O1-C2-C3 -77°; O1-C2-C3-C4 51°; C2-C3-C4-C5 176°; C10-C11-O12-H30 180°; C3 on C4 equatorial; C7 on C6 equatorial; N9 on C10 equatorial; O12 on C11 axial                                   1.05
3          H14-O1-C2-C3 -177°; O1-C2-C3-C4 61°; C2-C3-C4-C5 -172°; C10-C11-O12-H30 171°; C3 on C4 equatorial; C7 on C6 equatorial; N9 on C10 equatorial; O12 on C11 axial                                 1.33
4          H14-O1-C2-C3 -56°; O1-C2-C3-C4 72°; C2-C3-C4-C5 55°; C10-C11-O12-H30 -36°; C3 on C4 equatorial; C7 on C6 equatorial; N9 on C10 equatorial; O12 on C11 axial; hydrogen bond O12-H···N9 2.19 Å   1.48
5          H14-O1-C2-C3 68°; O1-C2-C3-C4 172°; C2-C3-C4-C5 -172°; C10-C11-O12-H30 175°; C3 on C4 equatorial; C7 on C6 equatorial; N9 on C10 equatorial; O12 on C11 axial                                  2.21

### OCC[C@@H]1C[C@@H]2CCN[C@H]2[C@H](O)S1

conformer  shape                                                                                                                                                                relative energy (kcal/mol)
1          H14-O1-C2-C3 -78°; O1-C2-C3-C4 51°; C2-C3-C4-C5 175°; C10-C11-O12-H30 173°; C3 on C4 equatorial; C7 on C6 equatorial; N9 on C10 equatorial; O12 on C11 equatorial    0.00
2          H14-O1-C2-C3 -174°; O1-C2-C3-C4 62°; C2-C3-C4-C5 -171°; C10-C11-O12-H30 174°; C3 on C4 equatorial; C7 on C6 equatorial; N9 on C10 equatorial; O12 on C11 equatorial  0.47
3          H14-O1-C2-C3 175°; O1-C2-C3-C4 173°; C2-C3-C4-C5 -174°; C10-C11-O12-H30 174°; C3 on C4 equatorial; C7 on C6 equatorial; N9 on C10 equatorial; O12 on C11 equatorial  1.26
4          H14-O1-C2-C3 64°; O1-C2-C3-C4 -78°; C2-C3-C4-C5 -168°; C10-C11-O12-H30 24°; C3 on C4 equatorial; C7 on C6 equatorial; N9 on C10 equatorial; O12 on C11 equatorial    2.11
5          H14-O1-C2-C3 -176°; O1-C2-C3-C4 -55°; C2-C3-C4-C5 -56°; C10-C11-O12-H30 24°; C3 on C4 equatorial; C7 on C6 equatorial; N9 on C10 equatorial; O12 on C11 equatorial   2.72

### NC(=O)c1cnc(O)nc1[N+](=O)[O-]

conformer  shape                                                                                                        relative energy (kcal/mol)
1          H14-N1-C2-O3 166°; N1-C2-C4-C5 158°; N6-C7-O8-H17 0°; N9-C10-N11-O12 -104°; hydrogen bond N1-H···O12 2.05 Å  0.00
2          H14-N1-C2-O3 -159°; N1-C2-C4-C5 42°; N6-C7-O8-H17 179°; N9-C10-N11-O12 59°                                   2.31

### CCOC(=O)NCCc1ccccc1

conformer  shape                                                                                     relative energy (kcal/mol)
1          C1-C2-O3-C4 82°; C2-O3-C4-O5 4°; O3-C4-N6-C7 -167°; C4-N6-C7-C8 76°; N6-C7-C8-C9 60°      0.00
2          C1-C2-O3-C4 178°; C2-O3-C4-O5 2°; O3-C4-N6-C7 -169°; C4-N6-C7-C8 76°; N6-C7-C8-C9 61°     0.11
3          C1-C2-O3-C4 -180°; C2-O3-C4-O5 0°; O3-C4-N6-C7 -172°; C4-N6-C7-C8 76°; N6-C7-C8-C9 -177°  0.84
4          C1-C2-O3-C4 82°; C2-O3-C4-O5 2°; O3-C4-N6-C7 -169°; C4-N6-C7-C8 -158°; N6-C7-C8-C9 -60°   0.84
5          C1-C2-O3-C4 83°; C2-O3-C4-O5 2°; O3-C4-N6-C7 171°; C4-N6-C7-C8 158°; N6-C7-C8-C9 60°      0.87